## Calculated conformers (isolated molecules, atoms numbered as in the SMILES, hydrogens last, machine-learned potential, ±0.1 kcal/mol)

### N#C[C@H]1[C@@H](Cl)NN(Cc2ccon2)[C@H]1CNC(=O)O

| conformer | shape | ΔE (kcal/mol) |
| --- | --- | --- |
| 1 | N6-N7-C8-C9 170°; N7-C8-C9-C10 -54°; N7-C14-C15-N16 -51°; C14-C15-N16-C17 85°; C15-N16-C17-O18 17°; hydrogen bond N6-H···O18 2.21 Å | 0.00 |
| 2 | N6-N7-C8-C9 -62°; N7-C8-C9-C10 77°; N7-C14-C15-N16 52°; C14-C15-N16-C17 -88°; C15-N16-C17-O18 -11° | 1.64 |
| 3 | N6-N7-C8-C9 -54°; N7-C8-C9-C10 82°; N7-C14-C15-N16 178°; C14-C15-N16-C17 79°; C15-N16-C17-O18 -180° | 2.33 |
| 4 | N6-N7-C8-C9 69°; N7-C8-C9-C10 -81°; N7-C14-C15-N16 -58°; C14-C15-N16-C17 -75°; C15-N16-C17-O18 -5° | 2.70 |
| 5 | N6-N7-C8-C9 170°; N7-C8-C9-C10 94°; N7-C14-C15-N16 -65°; C14-C15-N16-C17 -79°; C15-N16-C17-O18 -5° | 3.18 |

### N#C[C@@H]1[C@H](CNC(=O)O)N(Cc2ccon2)N[C@H]1Cl

| conformer | shape | ΔE (kcal/mol) |
| --- | --- | --- |
| 1 | C3-C4-C5-N6 179°; C4-C5-N6-C7 -85°; C5-N6-C7-O8 -15°; N6-C7-O9-H25 178°; C4-N10-C11-C12 -77° | 0.00 |
| 2 | C3-C4-C5-N6 -64°; C4-C5-N6-C7 -91°; C5-N6-C7-O8 -4°; N6-C7-O9-H25 177°; C4-N10-C11-C12 -176° | 0.41 |
| 3 | C3-C4-C5-N6 167°; C4-C5-N6-C7 -73°; C5-N6-C7-O8 3°; N6-C7-O9-H25 -180°; C4-N10-C11-C12 89° | 1.26 |
| 4 | C3-C4-C5-N6 60°; C4-C5-N6-C7 80°; C5-N6-C7-O8 -4°; N6-C7-O9-H25 179°; C4-N10-C11-C12 176° | 2.63 |